Calculated reaction thermochemistry (isolated molecules, 298.15 K, ±0.6 kcal/mol)

reaction: type; reaction enthalpy (kcal/mol)
- C#CCC(=O)CS + hydrogen cyanide, C#N → C#CCC(O)(C#N)CS: addition of hydrogen cyanide to the carbonyl group; -13.7
- C#CCC(=O)CS + water, O → C#CCC(O)(O)CS: hydration of the carbonyl group; -9.9
- NC1CCSC(F)C1N + chlorine, ClCl → NC1CCSC(F)C1(N)Cl + hydrogen chloride, Cl: chlorination of a saturated carbon; -33.1
- NC1CCSC(F)C1N + chlorine, ClCl → NC1C(F)SCCC1(N)Cl + hydrogen chloride, Cl: chlorination of a saturated carbon; -35.5